# Calculated geometry (gas phase, Å, at the energy minimum)

## CC(C)n1ncc2cccnc21, C9H11N3

Rotational constants (GHz): 1.987, 0.714, 0.592

23
CC(C)n1ncc2cccnc21
C 2.3567 0.6420 2.4847
H -2.9476 -0.2051 -1.2350
H 2.7534 2.3945 1.2910
C -0.8839 0.3403 -1.4979
N 1.2690 1.2936 0.4151
C 1.6027 -0.5069 2.6192
H -2.6934 1.2075 -2.2709
H -0.5716 -2.6478 1.8288
N -0.4106 -0.2804 -0.2684
C -0.6176 -0.5745 -2.6821
H 0.4414 -0.8158 -2.7550
C 0.6578 -0.7619 1.6202
H -1.1788 -1.5009 -2.5709
H 3.1071 0.9015 3.2163
N -0.9348 -1.4458 0.1731
H -0.9277 -0.0866 -3.6049
C 0.5553 0.1729 0.5692
C -2.3555 0.6985 -1.3694
C 2.1546 1.4974 1.3823
C -0.3103 -1.7480 1.2987
H -2.5216 1.3537 -0.5162
H -0.2856 1.2470 -1.5854
H 1.7410 -1.1751 3.4575

## CC(C)n1nccc1C(C)(C)C, C10H18N2

Rotational constants (GHz): 1.277, 0.805, 0.629

30
CC(C)n1nccc1C(C)(C)C
C -1.0940 -0.5375 1.2761
H -1.2270 0.3468 3.2300
H -1.6063 1.2046 -0.7922
H 0.5841 -1.6779 -2.0084
C 2.3075 0.1516 1.6831
H -2.7859 0.1661 2.4055
H -2.2244 -2.2754 1.8537
C 1.4234 0.8688 -2.4073
H 3.0799 0.7730 -0.3110
C -0.2106 -0.9330 -1.9697
C -0.7636 1.4698 -1.4275
H 3.1438 0.1905 2.3602
N 0.3032 -0.1666 1.0591
C 2.2685 0.4474 0.3131
H -0.5983 -0.7930 -2.9798
H -0.3621 2.4192 -1.0734
H 1.8416 1.8250 -2.0948
N 1.1167 -0.2204 2.1334
C -1.7346 0.4179 2.2707
C 0.9547 0.2332 -0.0709
H -0.7140 -2.6493 1.0077
H -1.5902 -0.4360 0.3169
H 2.2321 0.1417 -2.4733
C -1.1813 -1.9850 1.7333
H 0.9944 0.9929 -3.4016
H -0.6695 -2.1006 2.6862
H -1.0161 -1.3337 -1.3575
H -1.1434 1.6150 -2.4398
C 0.3350 0.3991 -1.4395
H -1.6635 1.4460 1.9178

## CC(C)n1ncnc1CCO, C7H13N3O

Rotational constants (GHz): 1.971, 0.717, 0.609

24
CC(C)n1ncnc1CCO
H -0.2229 -1.7196 1.2085
C 1.3289 -0.2048 -0.8879
H -2.4238 -2.2741 2.1373
N 0.3362 1.9576 -0.3422
C -2.2016 -1.2353 1.9012
H -3.1984 0.2781 1.3021
H 3.4623 -0.4620 -0.8363
H -1.4523 -1.6976 -0.0548
H 2.7599 -0.0002 0.7211
H 1.9678 -0.6533 -2.8909
C -0.7277 2.3194 0.3465
H 1.4119 1.0119 -2.6568
C 2.7055 0.1552 -0.3550
H -1.8484 -0.7462 2.8135
O -3.4025 -0.6543 1.4493
H 2.9188 1.2013 -0.5648
H 0.2382 -0.3067 -2.7528
N 0.3122 0.6066 -0.2269
C 1.2279 -0.0279 -2.3944
H 1.0898 -1.2354 -0.6258
H -1.0043 3.3526 0.4593
C -1.1034 -1.1855 0.8446
N -1.4305 1.2955 0.8932
C -0.7436 0.2247 0.5120

## CC(C)n1ncnn1, C4H8N4

Rotational constants (GHz): 4.596, 1.503, 1.495

16
CC(C)n1ncnn1
H 3.3496 -0.3924 1.4057
N 2.3128 1.4449 1.0548
N 0.6130 0.4789 0.2718
H -0.2228 -1.3805 -1.5332
N 1.1187 1.6638 0.5527
H -2.6080 -0.5341 0.2784
C -1.5983 -0.4562 0.6768
H -1.6413 0.0488 1.6397
H -1.0822 1.3301 -0.4149
H 0.0303 0.1837 -2.3220
H -1.2027 -1.4595 0.8243
C -0.6197 -0.3739 -1.6509
N 1.4136 -0.5325 0.5637
H -1.6094 -0.4392 -2.0992
C 2.4686 0.1085 1.0512
C -0.7223 0.3096 -0.2991

## CC(C)n1nnc(C#N)c1CS[C@H]1CC[C@H]1[N+](=O)[O-], C11H15N5O2S

Rotational constants (GHz): 0.599, 0.233, 0.204

34
CC(C)n1nnc(C#N)c1CS[C@H]1CC[C@H]1[N+](=O)[O-]
C 0.4462 1.3313 -0.0765
C 0.2950 -1.8531 -0.5489
C -1.3039 2.2532 1.5194
H -0.8943 1.6916 3.5542
C -1.4760 3.7420 1.7670
H -1.4605 0.3549 2.5349
C 0.1024 -3.3277 -0.1381
N 3.4211 0.1454 -1.6133
H -2.5013 3.9403 2.0737
C 1.1339 -3.7124 -1.2235
C 1.8229 1.3184 0.0332
H 1.8030 -1.7843 -2.2493
H 0.9032 -4.5696 -1.8465
C 2.7393 0.7047 -0.8618
H -0.8920 -3.6855 -0.3968
H -2.6004 1.5870 3.0933
S -1.1794 -0.8402 -0.5639
N -0.0599 -2.3305 -2.9785
H -0.8035 4.0715 2.5557
C 0.9483 -2.3399 -1.8809
H -1.9628 1.9346 0.7125
H 1.0702 -1.3765 0.0506
N 1.1136 2.3491 1.7827
C -0.4462 0.7374 -1.0996
N 0.0540 1.9824 1.0365
H 0.1031 0.5675 -2.0244
H -1.2853 1.3918 -1.3294
N 2.1929 1.9511 1.1821
H -1.2639 4.3164 0.8670
C -1.5800 1.4139 2.7558
H 0.3287 -3.5727 0.8951
H 2.1429 -3.7946 -0.8269
O -0.1145 -1.3046 -3.6426
O -0.7967 -3.2931 -3.1130